## Computed geometry of NC#Cc1c(NCc2cc[nH]c2)ccnc1[N+](=O)[O-], C12H11N5O2 (isolated molecules, Å, at the energy minimum)

30
NC#Cc1c(NCc2cc[nH]c2)ccnc1[N+](=O)[O-] C12H11N5O2
N -1.4649 -3.6266 1.3994
C -1.6229 -2.2954 1.2195
C -1.7148 -1.1036 1.0373
C -1.8550 0.2977 0.8447
C -0.8385 1.0602 0.2188
N 0.2917 0.4544 -0.1975
C 1.3515 1.1362 -0.9171
C 2.4547 0.1855 -1.2312
C 3.3163 -0.4618 -0.2987
C 4.1675 -1.2629 -1.0166
N 3.8551 -1.1254 -2.3419
C 2.8141 -0.2508 -2.4836
C -1.0662 2.4388 0.0699
C -2.2471 2.9854 0.5357
N -3.2232 2.2862 1.1324
C -2.9786 1.0005 1.2523
N -4.0537 0.2315 1.9099
O -3.9910 0.1238 3.1230
O -4.9161 -0.2400 1.1879
H -1.3987 -3.8976 2.3680
H -2.1465 -4.1846 0.9096
H 0.3338 -0.5491 -0.1255
H 1.7245 1.9603 -0.3027
H 0.9643 1.5710 -1.8437
H 3.3082 -0.3470 0.7716
H 4.9642 -1.9096 -0.6970
H 4.3218 -1.5920 -3.0953
H 2.4130 -0.0045 -3.4508
H -0.3337 3.0737 -0.4039
H -2.4300 4.0457 0.4258

Rotational constants (GHz): 0.670, 0.195, 0.160